**Isomers (computed, gas phase, 298.15 K)**

**C5H7F3N2O (±0.009 eV)**

isomer                         enthalpy above the lowest of these (eV)
CC(=O)N[N@@]1C[C@@H]1C(F)(F)F  0.000
CC(=O)N[N@@]1C[C@H]1C(F)(F)F   0.103

**C6H5N3O2 (±0.02 eV)**

isomer                        enthalpy above the lowest of these (eV)
C=Cc1nccc([N+](=O)[O-])n1     3.331
CC(=O)c1nncnc1C=O             1.781
COC(=O)C#Cc1nc[nH]n1          2.018
O=C/C(=N/O)c1cccnn1           2.842
COC(=O)c1nc(C#N)c[nH]1        0.000
CC(=O)c1ccc(N=[N+]=[N-])o1    2.240
C#CCc1cc([N+](=O)[O-])[nH]n1  4.971
C=Cc1cnnc(C(=O)O)n1           1.228

**C6H8O4S (±0.009 eV)**

isomer                enthalpy above the lowest of these (eV)
O=C(O)CCOC(=O)/C=C\S  0.000
O=C(O)CCOC(=O)/C=C/S  0.067

**C5H6F3NO3 (±0.01 eV)**

isomer                          enthalpy above the lowest of these (eV)
O=C(O)C[N@@]1C[C@@H]1OC(F)(F)F  0.000
O=C(O)C[N@@]1C[C@H]1OC(F)(F)F   0.078

**C17H28O3S (±0.013 eV)**

isomer                                                      enthalpy above the lowest of these (eV)
C=C[C@@H]1[C@@H]2C[C@@H](C(C)C)SCO[C@H]2CCC[C@H]1C(=O)OC    0.000
C=C[C@@H]1[C@@H]2C[C@@H](C(C)C)SCO[C@@H]2CCC[C@H]1C(=O)OC   0.174
C=C[C@@H]1[C@@H]2C[C@H](C(C)C)SCO[C@@H]2CCC[C@@H]1C(=O)OC   0.100
C=C[C@@H]1[C@@H]2C[C@@H](C(C)C)SCO[C@@H]2CCC[C@@H]1C(=O)OC  0.198

**C3H5N5O2 (±0.009 eV)**

isomer             enthalpy above the lowest of these (eV)
OC/C(=N/O)n1cnnn1  0.000
OC/C(=N\O)n1cnnn1  0.058

**C21H38O (±0.014 eV)**

isomer                                                                   enthalpy above the lowest of these (eV)
CC(C)[C@@H]1CC[C@@H]2[C@@H]3CCC[C@H](O)CC[C@@H]3C[C@@H](C(C)C)[C@H]21    0.136
CC(C)[C@@H]1CC[C@@H]2[C@@H]3CCC[C@@H](O)CC[C@@H]3C[C@@H](C(C)C)[C@@H]21  0.357
CC(C)[C@@H]1CC[C@H]2[C@@H]3CCC[C@@H](O)CC[C@H]3C[C@@H](C(C)C)[C@@H]21    0.000
CC(C)[C@@H]1CC[C@H]2[C@@H]3CCC[C@@H](O)CC[C@@H]3C[C@@H](C(C)C)[C@H]21    0.054

**C5H10N2O2 (±0.018 eV)**

isomer                     enthalpy above the lowest of these (eV)
NC[C@@H]1C[C@H](N)OC1=O    0.055
NCC(=O)CC(=O)CN            0.911
N[C@@H]1CC(=O)N(CO)C1      0.268
NC[C@@H]1C[C@H](N)C(=O)O1  0.327
NCC(=O)CCC(N)=O            0.000
NN1C[C@@H](CO)CC1=O        1.132